Reaction energies (calculated, isolated molecules, 298.15 K, ±0.03 eV)

| reaction | type | heat of reaction (eV) |
| --- | --- | --- |
| C#CCC#CCC1CC1 + hydrogen ([H][H]) → C#CCC#CCCCC | opening of the three-membered ring with hydrogen | -1.580 |
| C#CCC#CCC1CC1 + methane (C) → ethylacetylene (C#CCC) + propargylcyclopropane (C#CCC1CC1) | exchange of groups with methane | 0.135 |
| C#CCC#CCC1CC1 + methane (C) → propyne (C#CC) + CC#CCC1CC1 | exchange of groups with methane | -0.066 |
| C#CCC#CCC1CC1 + chlorine (ClCl) → C#CCC#CCC1(Cl)CC1 + hydrogen chloride (Cl) | chlorination of a saturated carbon | -1.312 |
| C#CCC#CCC1CC1 + chlorine (ClCl) → C#CCC#CCC1CC1Cl + hydrogen chloride (Cl) | chlorination of a saturated carbon | -1.243 |
| C#CCC#CCC1CC1 + hydrogen ([H][H]) → C#CCC#CCC(C)C | opening of the three-membered ring with hydrogen | -1.669 |
| C#CCC#CCC1CC1 + hydrogen ([H][H]) → C=CCC#CCC1CC1 | hydrogenation of the C#C bond to C=C | -1.871 |
| C#CCC#CCC1CC1 + hydrogen ([H][H]) → C#CCC=CCC1CC1 | hydrogenation of the C#C bond to C=C | -1.793 |
| C#CCC#CCC=O + chlorine (ClCl) → C#CCC#CC(Cl)C=O + hydrogen chloride (Cl) | chlorination of a saturated carbon | -1.067 |
| C#CCC#CCC=O + hydrogen peroxide (OO) → C#CCC#CCC(=O)O + water (O) | oxidation of the C(=O)-H group with hydrogen peroxide | -3.794 |
| C#CCC#CCC=O + methanol (CO) → C#CCC#CCC(O)OC | addition of methanol to the carbonyl group | -0.608 |
| C#CCC#CCC=O + hydrogen ([H][H]) → C#CCC=CCC=O | hydrogenation of the C#C bond to C=C | -1.831 |
| C#CCC#CCC=O + hydrogen cyanide (C#N) → C#CCC#CCC(O)C#N | addition of hydrogen cyanide to the carbonyl group | -0.649 |
| C#CCC#CCC=O + hydrogen ([H][H]) → C#CCC#CCCO | hydrogenation of the C=O bond | -0.850 |
| C#CCC#CCC=O + hydroxylamine (NO) → C#CCC#CCC=NO + water (O) | oxime formation | -0.580 |
| C#CCC#CCC=O + methylamine (CN) → C#CCC#CCC=NC + water (O) | imine formation with methylamine | -0.234 |
| C#CCC#CCS + hydrogen ([H][H]) → C=CCC#CCS | hydrogenation of the C#C bond to C=C | -1.876 |
| C#CCC#CCS + chlorine (ClCl) → C#CC(Cl)C#CCS + hydrogen chloride (Cl) | chlorination of a saturated carbon | -1.000 |
| C#CCC#CCS + chlorine (ClCl) → C#CCC#CC(S)Cl + hydrogen chloride (Cl) | chlorination of a saturated carbon | -1.077 |
| C#CCC#CCS + methane (C) → propyne (C#CC) + CC#CCS | exchange of groups with methane | -0.081 |
| C#CCC#CCS + hydrogen ([H][H]) → C#CCC=CCS | hydrogenation of the C#C bond to C=C | -1.899 |
| C#CCC#CCS + methane (C) → ethylacetylene (C#CCC) + C#CCS | exchange of groups with methane | 0.139 |
| C=CCC#CCC + hydrogen ([H][H]) → CCC#CCCC | hydrogenation of the C=C bond | -1.329 |
| C=CCC#CCC + chlorine (ClCl) → C=CC(Cl)C#CCC + hydrogen chloride (Cl) | chlorination of a saturated carbon | -1.157 |
| C=CCC#CCC + hydrogen chloride (Cl) → CCC#CCCCCl | addition of hydrogen chloride to the C=C bond | -0.684 |
| C=CCC#CCC + hydrogen bromide (Br) → CCC#CCC(C)Br | addition of hydrogen bromide to the C=C bond | -0.866 |
| C=CCC#CCC + hydrogen ([H][H]) → C=CCC=CCC | hydrogenation of the C#C bond to C=C | -1.675 |
| C=CCC#CCC + water (O) → CCC#CCCCO | addition of water to the C=C bond | -0.421 |
| C=CCC#CCC + methane (C) → ethylene (C=C) + CCC#CCC | exchange of groups with methane | 0.211 |
| C=CCC#CCC + hydrogen chloride (Cl) → CCC#CCC(C)Cl | addition of hydrogen chloride to the C=C bond | -0.790 |
| C=CCC#CCC(C)=O + water (O) → CC(=O)CC#CCCCO | addition of water to the C=C bond | -0.454 |
| C=CCC#CCC(C)=O + hydrogen bromide (Br) → CC(=O)CC#CCC(C)Br | addition of hydrogen bromide to the C=C bond | -0.862 |
| C=CCC#CCC(C)=O + methane (C) → C=CCC#CC + acetone (CC(C)=O) | exchange of groups with methane | 0.044 |
| C=CCC#CCC(C)=O + methane (C) → (2-oxopropyl)acetylene (C#CCC(C)=O) + 1-butene (C=CCC) | exchange of groups with methane | 0.281 |
| C=CCC#CCC(C)=O + hydroxylamine (NO) → C=CCC#CCC(C)=NO + water (O) | oxime formation | -0.468 |
| C=CCC#CCC(C)=O + 1,3-butadiene (C=CC=C) → CC(=O)CC#CCC1CC=CCC1 | Diels-Alder reaction with 1,3-butadiene | -1.775 |
| C=CCC#CCC(C)=O + hydrogen ([H][H]) → C=CCC=CCC(C)=O | hydrogenation of the C#C bond to C=C | -1.702 |
| C=CCC#CCC(C)=O + bromine (BrBr) → CC(=O)CC#CCC(Br)CBr | addition of bromine to the C=C bond | -1.315 |
| C=CCC#CCC(C)C + chlorine (ClCl) → C=CCC#CC(Cl)C(C)C + hydrogen chloride (Cl) | chlorination of a saturated carbon | -1.213 |
| C=CCC#CCC(C)C + water (O) → CC(C)CC#CCC(C)O | addition of water to the C=C bond | -0.612 |
| C=CCC#CCC(C)C + hydrogen ([H][H]) → CCCC#CCC(C)C | hydrogenation of the C=C bond | -1.329 |
| C=CCC#CCC(C)C + hydrogen ([H][H]) → C=CCC=CCC(C)C | hydrogenation of the C#C bond to C=C | -1.661 |
| C=CCC#CCC(C)C + chlorine (ClCl) → C=CC(Cl)C#CCC(C)C + hydrogen chloride (Cl) | chlorination of a saturated carbon | -1.163 |
| C=CCC#CCC(C)C + methane (C) → ethylene (C=C) + CCC#CCC(C)C | exchange of groups with methane | 0.215 |
| C=CCC#CCC(C)C + hydrogen chloride (Cl) → CC(C)CC#CCCCCl | addition of hydrogen chloride to the C=C bond | -0.693 |
| C=CCC#CCC(C)C + water (O) → CC(C)CC#CCCCO | addition of water to the C=C bond | -0.403 |
| C=CCC#CCCC + bromine (BrBr) → CCCC#CCC(Br)CBr | addition of bromine to the C=C bond | -1.319 |
| C=CCC#CCCC + chlorine (ClCl) → C=CCC#CCCCCl + hydrogen chloride (Cl) | chlorination of a saturated carbon | -1.282 |
| C=CCC#CCCC + hydrogen bromide (Br) → CCCC#CCCCBr | addition of hydrogen bromide to the C=C bond | -0.781 |
| C=CCC#CCCC + methane (C) → C=CCC#CCC + ethane (CC) | exchange of groups with methane | 0.134 |
| C=CCC#CCCC + 1,3-butadiene (C=CC=C) → CCCC#CCC1CC=CCC1 | Diels-Alder reaction with 1,3-butadiene | -1.757 |
| C=CCC#CCCC + hydrogen ([H][H]) → CCCC#CCCC | hydrogenation of the C=C bond | -1.330 |
| C=CCC#CCCC + hydrogen bromide (Br) → CCCC#CCC(C)Br | addition of hydrogen bromide to the C=C bond | -0.864 |
| C=CCC#CCCC + hydrogen ([H][H]) → C=CCC=CCCC | hydrogenation of the C#C bond to C=C | -1.665 |
| C=CCC#CCSC + chlorine (ClCl) → C=CC(Cl)C#CCSC + hydrogen chloride (Cl) | chlorination of a saturated carbon | -1.152 |
| C=CCC#CCSC + hydrogen chloride (Cl) → CSCC#CCCCCl | addition of hydrogen chloride to the C=C bond | -0.712 |
| C=CCC#CCSC + bromine (BrBr) → CSCC#CCC(Br)CBr | addition of bromine to the C=C bond | -1.322 |
| C=CCC#CCSC + hydrogen peroxide (OO) → C=CCC#CCS(C)=O + water (O) | oxidation of the sulfur atom with hydrogen peroxide | -2.291 |
| C=CCC#CCSC + hydrogen bromide (Br) → CSCC#CCCCBr | addition of hydrogen bromide to the C=C bond | -0.812 |
| C=CCC#CCSC + 1,3-butadiene (C=CC=C) → CSCC#CCC1CC=CCC1 | Diels-Alder reaction with 1,3-butadiene | -1.766 |
| C=CCC#CCSC + water (O) → CSCC#CCCCO | addition of water to the C=C bond | -0.395 |
| C=CCC#CCSC + hydrogen bromide (Br) → CSCC#CCC(C)Br | addition of hydrogen bromide to the C=C bond | -0.859 |
| CC#CCC(F)(F)F + methane (C) → CC#CCC + fluoroform (FC(F)F) | exchange of groups with methane | 0.336 |
| CC#CCC(F)(F)F + chlorine (ClCl) → FC(F)(F)CC#CCCl + hydrogen chloride (Cl) | chlorination of a saturated carbon | -1.013 |
| CC#CCC(F)(F)F + methane (C) → C#CCC(F)(F)F + ethane (CC) | exchange of groups with methane | 0.330 |
| CC#CCC(F)(F)F + hydrogen ([H][H]) → CC=CCC(F)(F)F | hydrogenation of the C#C bond to C=C | -1.757 |
| CC#CCC(F)(F)F + chlorine (ClCl) → CC#CC(Cl)C(F)(F)F + hydrogen chloride (Cl) | chlorination of a saturated carbon | -0.956 |
| CC(=O)CC#CCBr + hydrogen ([H][H]) → CC(O)CC#CCBr | hydrogenation of the C=O bond | -0.705 |
| CC(=O)CC#CCBr + hydrogen cyanide (C#N) → CC(O)(C#N)CC#CCBr | addition of hydrogen cyanide to the carbonyl group | -0.521 |
| CC(=O)CC#CCBr + methylamine (CN) → CN=C(C)CC#CCBr + water (O) | imine formation with methylamine | -0.030 |
| CC(=O)CC#CCBr + methane (C) → ethane (CC) + O=CCC#CCBr | exchange of groups with methane | 0.468 |
| CC(=O)CC#CCBr + chlorine (ClCl) → O=C(CCl)CC#CCBr + hydrogen chloride (Cl) | chlorination of a saturated carbon | -1.069 |
| CC(=O)CC#CCBr + ammonia (N) → CC(=O)CC#CCN + hydrogen bromide (Br) | exchange of bromine for amino | 0.164 |
| CC(=O)CC#CCBr + hydrogen ([H][H]) → CC(=O)CC=CCBr | hydrogenation of the C#C bond to C=C | -1.825 |
| CC(=O)CC#CCBr + chlorine (ClCl) → CC(=O)CC#CC(Cl)Br + hydrogen chloride (Cl) | chlorination of a saturated carbon | -1.001 |
| CC(=O)CC#CCC#N + hydroxylamine (NO) → CC(CC#CCC#N)=NO + water (O) | oxime formation | -0.478 |
| CC(=O)CC#CCC#N + methane (C) → hydrogen cyanide (C#N) + CCC#CCC(C)=O | exchange of groups with methane | 0.222 |
| CC(=O)CC#CCC#N + water (O) → CC(O)(O)CC#CCC#N | hydration of the carbonyl group | -0.313 |
| CC(=O)CC#CCC#N + hydrogen cyanide (C#N) → CC(O)(C#N)CC#CCC#N | addition of hydrogen cyanide to the carbonyl group | -0.515 |
| CC(=O)CC#CCC#N + methanol (CO) → COC(C)(O)CC#CCC#N | addition of methanol to the carbonyl group | -0.455 |
| CC(=O)CC#CCC#N + water (O) → CC(=O)CC#CCC(N)=O | addition of water to the C≡N bond | -1.056 |
| CC(=O)CC#CCC#N + methane (C) → (2-oxopropyl)acetylene (C#CCC(C)=O) + CCC#N | exchange of groups with methane | 0.075 |
| CC(=O)CC#CCC#N + chlorine (ClCl) → N#CCC#CCC(=O)CCl + hydrogen chloride (Cl) | chlorination of a saturated carbon | -1.068 |
| CC(=O)CC#CCF + methane (C) → fluoromethylacetylene (C#CCF) + 2-butanone (CCC(C)=O) | exchange of groups with methane | 0.225 |
| CC(=O)CC#CCF + hydroxylamine (NO) → CC(CC#CCF)=NO + water (O) | oxime formation | -0.482 |
| CC(=O)CC#CCF + hydrogen ([H][H]) → CC(=O)CC=CCF | hydrogenation of the C#C bond to C=C | -1.838 |
| CC(=O)CC#CCF + water (O) → CC(O)(O)CC#CCF | hydration of the carbonyl group | -0.318 |
| CC(=O)CC#CCF + hydrogen ([H][H]) → CC(O)CC#CCF | hydrogenation of the C=O bond | -0.711 |
| CC(=O)CC#CCF + chlorine (ClCl) → CC(=O)C(Cl)C#CCF + hydrogen chloride (Cl) | chlorination of a saturated carbon | -1.058 |
| CC(=O)CC#CCF + methane (C) → CC#CCC(C)=O + fluoromethane (CF) | exchange of groups with methane | 0.045 |
| CC(=O)CC#CCF + hydrogen cyanide (C#N) → CC(O)(C#N)CC#CCF | addition of hydrogen cyanide to the carbonyl group | -0.529 |